**Interaction energies of CC(C)=O (acetone) and N#Cc1ccccc1 (benzonitrile), C···N (calculated, gas phase, molecules kept rigid in the shapes that they have in contact, zero with the same shapes far apart, machine-learned potential, ±0.004 eV)**

| distance (Å) | interaction energy (eV) |
| --- | --- |
| 2.81 | -0.194 |
| 3.01 | -0.271 |
| 3.21 | -0.290 |
| 3.41 | -0.278 |
| 3.61 | -0.253 |
| 3.91 | -0.208 |
| 4.21 | -0.167 |
| 4.71 | -0.114 |
| 5.21 | -0.080 |
| 6.21 | -0.042 |
| 7.21 | -0.025 |
| 9.21 | -0.011 |